Geometry (computed, gas phase, Å, at the energy minimum):

COC1=C[C@H]1C(F)F, C5H6F2O:

Rotational constants (GHz): 4.986, 1.053, 0.915

14
COC1=C[C@H]1C(F)F C5H6F2O
C -0.087 0.185 0.346
O -0.695 1.357 0.389
C -2.031 1.259 0.893
H -2.443 2.261 0.860
H -0.475 -2.023 0.884
H 0.762 -0.724 -2.069
F 2.393 0.400 -1.831
C 1.616 -0.631 -1.398
F 2.374 -1.757 -1.519
H -2.016 0.890 1.917
H -2.617 0.588 0.267
C -0.063 -1.095 0.543
H 2.067 -0.286 0.690
C 1.215 -0.425 0.027

COC1=C[C@H]1[C@@H]1CO1, C6H8O2:

Rotational constants (GHz): 4.080, 1.421, 1.231

16
COC1=C[C@H]1[C@@H]1CO1 C6H8O2
O -1.935 0.067 0.764
H 2.144 2.683 -0.827
H 1.428 -1.056 1.911
C -0.050 -1.306 -0.074
H 1.580 2.171 0.786
H 2.940 1.323 0.007
C 0.807 -0.112 -0.096
C 0.987 -0.844 0.958
H -1.997 -2.041 0.651
H -1.882 0.341 -1.341
C -2.351 -0.255 -0.568
H 0.189 -2.156 -0.713
O 1.072 0.966 -0.819
C -1.516 -1.175 0.205
H -3.411 -0.447 -0.680
C 1.996 1.839 -0.164

COC1=C[C@H]1F, C4H5FO:

Rotational constants (GHz): 10.106, 2.129, 1.924

11
COC1=C[C@H]1F C4H5FO
C 0.247 0.472 1.823
H 0.102 1.508 1.519
H -0.713 0.021 2.068
C 0.169 -0.273 -0.339
O 0.882 -0.262 0.771
H 0.065 -1.726 -2.056
F 0.953 -0.020 -2.637
H 0.913 0.421 2.676
H -1.871 0.510 -1.096
C 0.158 -0.701 -1.719
C -0.906 0.050 -1.010

COC1=C[C@H]1OC(F)(F)F, C5H5F3O2:

Rotational constants (GHz): 3.640, 0.621, 0.608

15
COC1=C[C@H]1OC(F)(F)F C5H5F3O2
C -0.821 -0.567 0.328
C 0.673 -2.322 -1.742
C -0.473 0.824 -0.092
C -0.061 -0.412 -0.719
H -1.352 -1.156 1.049
H 1.260 -2.602 -2.609
F 1.120 2.834 2.271
C 0.108 2.189 1.716
H -0.340 -2.712 -1.829
O 0.549 1.548 0.633
H -1.186 1.519 -0.518
O 0.647 -0.890 -1.723
F -0.410 1.361 2.635
F -0.852 3.082 1.435
H 1.139 -2.696 -0.832

COC1=C[C@H]1Oc1ccccc1, C10H10O2:

Rotational constants (GHz): 2.181, 0.508, 0.442

22
COC1=C[C@H]1Oc1ccccc1 C10H10O2
H -0.822 1.115 1.777
O 1.459 -1.235 1.777
C -2.260 -0.485 -2.747
C -0.863 1.375 -2.105
H -0.398 2.328 -2.315
H -2.888 -0.976 -3.476
H 2.021 2.040 2.589
H -1.048 -0.922 0.392
C -2.036 -1.067 -1.508
C 1.152 0.051 1.799
H 2.864 -2.580 2.336
C 0.172 1.030 1.343
H -2.487 -2.020 -1.269
C -1.228 -0.444 -0.559
H -1.828 1.206 -4.002
H 2.684 -1.200 3.450
C 1.413 1.283 2.133
C -0.644 0.784 -0.861
C -1.664 0.741 -3.041
H 3.513 -0.981 1.887
C 2.715 -1.509 2.406
O 0.173 1.465 -0.006

COC1=C[C@H]1c1ccc(N)cc1, C10H11NO:

Rotational constants (GHz): 2.572, 0.443, 0.408

23
COC1=C[C@H]1c1ccc(N)cc1 C10H11NO
H 0.710 -1.190 0.474
C 0.022 -0.882 -2.188
C -1.211 1.579 0.442
C -0.942 -0.084 -1.408
H -1.406 2.974 2.062
C -0.964 -1.589 -1.734
H 0.917 -2.496 -3.974
H -1.633 0.565 -1.945
C -0.068 1.372 2.559
H 2.580 -1.873 -3.805
N 0.260 1.878 3.823
C -0.940 2.060 1.717
H -1.893 2.128 -0.197
C 0.523 0.197 2.090
H -1.489 -2.508 -1.564
H 0.530 1.170 4.486
H 1.211 -0.344 2.729
C -0.628 0.407 -0.033
O 1.179 -0.787 -2.829
C 1.643 -2.057 -3.291
C 0.244 -0.275 0.816
H -0.446 2.480 4.214
H 1.801 -2.726 -2.446